Geometry (calculated, gas phase, Å, at the energy minimum):

21
C8H10O3
C -0.95 1.11 0.09
H 0.08 2.90 0.75
C -0.81 2.30 0.73
C 0.35 -1.01 0.06
C 1.13 -1.96 -0.81
H -0.49 -0.00 -1.64
O 1.14 1.06 -0.93
C -2.09 2.58 1.32
H 0.57 -2.47 -1.58
H -3.91 1.29 1.22
H -0.56 -1.50 0.39
H 2.76 -2.33 0.62
C 2.38 -2.56 -0.37
H -2.37 3.43 1.91
H 2.71 -3.50 -0.80
C -2.89 1.53 1.00
O -2.21 0.62 0.25
O 2.40 -1.46 -1.29
C -0.01 0.27 -0.69
H 1.86 0.46 -1.16
H 0.93 -0.74 0.94
SMILES: O[C@@H](C[C@@H]1CO1)c1ccco1

21
C8H10O2S
C 2.35 1.43 -1.39
H -2.12 0.21 3.73
C -0.90 -0.74 0.56
C 1.44 0.72 -0.49
C -0.00 -1.33 -0.50
C -1.91 0.03 2.69
H -0.25 -0.27 -2.09
H -2.44 0.18 -0.61
C -2.62 0.43 1.60
H 1.89 -1.09 0.53
H 3.04 0.86 -2.00
O 0.97 1.28 -1.74
H 1.07 1.25 0.38
H 2.64 2.45 -1.16
H 2.00 -1.20 -1.23
H -3.53 1.01 1.66
C -2.04 -0.01 0.37
H 0.04 -2.42 -0.35
O -0.54 -1.14 -1.78
S -0.53 -0.88 2.24
C 1.43 -0.78 -0.41
SMILES: O[C@@H](C[C@H]1CO1)c1cccs1

22
C9H11ClO
C 2.94 0.91 -1.15
Cl -3.95 0.48 0.88
H -1.75 0.05 -0.75
C 0.37 0.01 -0.50
H -2.87 -0.24 2.82
H 1.94 2.52 -2.16
H -0.33 1.72 -1.59
C -1.01 -0.44 -0.11
O -1.17 -1.86 -0.19
C 0.54 1.17 -1.25
H -1.15 0.99 1.48
H -0.61 -0.61 1.98
H 3.63 -0.82 -0.08
C 1.82 1.62 -1.57
C 2.77 -0.26 -0.40
C -2.72 -0.46 1.77
C 1.49 -0.71 -0.08
H 1.36 -1.62 0.49
C -1.32 -0.08 1.34
H -2.92 -1.51 1.57
H 3.93 1.25 -1.39
H -1.00 -2.12 -1.10
SMILES: O[C@@H](CCCl)c1ccccc1

23
C9H11FO2
H -1.76 0.34 0.56
H -0.07 -3.67 1.51
F 0.45 3.60 1.02
C 0.34 -0.83 -0.28
C 0.24 -3.02 0.70
O 0.08 0.52 -0.33
C 0.95 -3.54 -0.38
C -1.32 2.38 -0.01
C 1.05 -1.34 -1.36
C 1.36 -2.69 -1.40
H -0.49 4.27 -0.62
O -0.46 1.09 1.87
C -0.06 -1.66 0.76
H -1.80 2.23 -0.98
H 0.61 2.89 -0.85
H 1.91 -3.08 -2.25
H 1.35 -0.67 -2.15
H -0.57 -1.26 1.63
H 1.18 -4.60 -0.42
H 0.13 1.85 1.95
C -0.91 1.03 0.55
C -0.16 3.32 -0.21
H -2.05 2.82 0.66
SMILES: O[C@@H](CCF)Oc1ccccc1